**Calculated vibrations of CCC(=O)OC(=O)Cc1ccccc1, C11H12O3 (gas phase, harmonic)**

Harmonic vibrations (cm^-1): 20, 38, 56, 62, 88, 105, 160, 214, 243, 273, 332, 355, 411, 423, 471, 511, 552, 590, 628, 680, 690, 715, 756, 800, 826, 852, 863, 898, 935, 964, 992, 1009, 1019, 1030, 1051, 1101, 1109, 1112, 1134, 1174, 1183, 1203, 1227, 1239, 1292, 1319, 1341, 1369, 1397, 1427, 1464, 1466, 1490, 1504, 1510, 1534, 1633, 1654, 1815, 1845, 3050, 3057, 3083, 3092, 3137, 3137, 3138, 3169, 3181, 3190, 3199, 3209
Zero-point energy: 549.1 kJ/mol
Entropy at 298.15 K (vibrations below 60 cm^-1 counted as 60): 486.7 J/(mol K)
Rotational constants (GHz): 0.843, 0.655, 0.452